# Proton affinities, computed (isolated molecules, 298.15 K, ±0.5 kcal/mol)

## COCCCF

ion formed,atom,proton affinity (kcal/mol)
C[OH+]CCCF,O,199.8

## COCCCOC(C)=O

ion formed,atom,proton affinity (kcal/mol)
C[OH+]CCCOC(C)=O,O,214.8
COCCCOC(C)=[OH+],O,213.8

## COCCCS(C)(=O)=O

ion formed,atom,proton affinity (kcal/mol)
C[OH+]CCCS(C)(=O)=O,O,213.1
COCCCS(C)(=O)=[OH+],O,210.2

## COCCCSC

ion formed,atom,proton affinity (kcal/mol)
C[OH+]CCCSC,O,209.1
COCCC[SH+]C,S,208.5

## COCCP(C)C

ion formed,atom,proton affinity (kcal/mol)
COCC[PH+](C)C,P,233.7
C[OH+]CCP(C)C,O,205.7

## COCCS(C)(=O)=O

ion formed,atom,proton affinity (kcal/mol)
COCCS(C)(=O)=[OH+],O,203.7
C[OH+]CCS(C)(=O)=O,O,203.4

## COCC[N+](=O)[O-]

ion formed,atom,proton affinity (kcal/mol)
C[OH+]CC[N+](=O)[O-],O,194.0

## COCC[SiH3]

ion formed,atom,proton affinity (kcal/mol)
C[OH+]CC[SiH3],O,194.6

## COOCCC(=O)OC

ion formed,atom,proton affinity (kcal/mol)
COOCCC(=[OH+])OC,O,210.4
COOCCC(=O)[OH+]C,O,193.7

## COOCCC(C)(C)C

ion formed,atom,proton affinity (kcal/mol)
CO[OH+]CCC(C)(C)C,O,191.6
C[OH+]OCCC(C)(C)C,O,185.6

## COP(=O)(CCN)OC

ion formed,atom,proton affinity (kcal/mol)
COP(=O)(CC[NH3+])OC,N,231.9

## CP(C)CCC(F)F

ion formed,atom,proton affinity (kcal/mol)
C[PH+](C)CCC(F)F,P,229.5